Relaxed molecules, calculated positions (Å). Atoms in the order of the SMILES, hydrogens last

N#C[C@H](O)[C@H](O)CC(F)F

atom	x (Å)	y (Å)	z (Å)
N1	2.939	-1.231	0.524
C2	1.886	-1.366	0.068
C3	0.515	-1.522	-0.477
O4	0.534	-2.050	-1.774
C5	-0.223	-0.186	-0.443
O6	0.419	0.603	-1.427
C7	-0.182	0.457	0.937
C8	-1.189	1.566	1.087
F9	-2.450	1.078	0.956
F10	-1.030	2.492	0.090
H11	-0.010	-2.237	0.154
H12	0.781	-1.325	-2.361
H13	-1.255	-0.394	-0.733
H14	-0.018	1.457	-1.470
H15	0.816	0.849	1.127
H16	-0.406	-0.284	1.708
H17	-1.127	2.093	2.036

OCC[SiH2]O

atom	x (Å)	y (Å)	z (Å)
O1	0.847	1.424	0.224
C2	0.300	0.855	-0.972
C3	-0.811	-0.093	-0.563
Si4	-0.253	-1.332	0.726
O5	0.062	-0.596	2.155
H6	1.540	2.040	-0.016
H7	-0.073	1.650	-1.621
H8	1.079	0.309	-1.511
H9	-1.164	-0.631	-1.446
H10	-1.658	0.475	-0.173
H11	0.940	-2.025	0.188
H12	-1.307	-2.328	0.982
H13	0.499	0.251	2.029

N#CC[C@H]1CCC=C1c1ccc(C#N)cc1

atom	x (Å)	y (Å)	z (Å)
N1	-3.811	0.693	-2.780
C2	-3.055	0.292	-2.001
C3	-2.086	-0.162	-1.004
C4	-1.303	1.016	-0.398
C5	-2.187	1.950	0.443
C6	-2.038	1.457	1.892
C7	-0.725	0.730	1.860
C8	-0.302	0.488	0.610
C9	0.908	-0.250	0.219
C10	1.568	-1.088	1.127
C11	2.714	-1.775	0.765
C12	3.224	-1.641	-0.529
C13	4.407	-2.355	-0.911
N14	5.364	-2.932	-1.216
C15	2.574	-0.822	-1.451
C16	1.427	-0.137	-1.075
H17	-2.619	-0.695	-0.216
H18	-1.409	-0.873	-1.477
H19	-0.828	1.562	-1.214
H20	-1.798	2.965	0.368
H21	-3.219	1.969	0.094
H22	-2.049	2.275	2.611
H23	-2.841	0.774	2.181
H24	-0.204	0.426	2.758
H25	1.171	-1.216	2.124
H26	3.212	-2.421	1.472
H27	2.968	-0.723	-2.451
H28	0.939	0.498	-1.800